Relaxed molecules: calculated positions (Å); atoms in no particular order

atom x y z
H1 0.960 4.573 1.507
C2 1.480 3.919 -0.474
C3 1.051 3.731 0.838
C4 0.853 1.378 0.430
C5 -0.999 -2.887 0.297
C6 0.736 2.460 1.294
C7 0.977 -1.613 -0.798
H8 1.331 -1.708 -1.805
H9 -3.535 -4.744 -0.401
C10 1.281 1.542 -0.879
H11 1.023 -3.008 0.983
C12 0.650 -0.947 0.261
C13 0.364 -2.394 0.377
H14 1.725 4.910 -0.829
H15 -3.918 -3.961 1.131
H16 -4.134 -3.086 -0.384
H17 1.922 2.964 -2.341
C18 -2.131 -3.302 0.228
H19 0.398 2.288 2.305
H20 1.364 0.700 -1.545
C21 -3.500 -3.799 0.139
O22 0.507 0.156 0.985
C23 1.592 2.826 -1.322

SMILES: CC#C[C@H]1C=C1Oc1ccccc1


atom x y z
C1 -1.837 0.803 -1.775
H2 -0.272 -0.067 -3.018
C3 -0.062 -0.226 -0.223
H4 -2.230 2.935 -1.865
C5 0.614 -0.145 1.128
H6 2.039 -1.672 0.735
H7 1.608 -0.854 3.675
C8 3.572 -0.605 2.721
H9 3.898 0.073 3.493
H10 -1.487 0.847 -3.902
H11 -1.783 0.897 0.359
O12 -0.361 2.148 -0.457
H13 0.665 -2.182 1.680
H14 -3.461 2.016 -0.996
H15 3.955 -0.387 1.734
H16 -2.047 -1.372 -1.840
C17 -2.668 -0.479 -1.781
H18 3.559 -2.349 4.103
H19 0.027 2.224 0.423
H20 0.726 -0.199 -0.981
H21 -3.389 1.939 -2.760
C22 -0.902 0.823 -2.981
C23 3.367 -2.051 3.084
H24 -3.291 -0.551 -0.888
H25 -0.540 -1.205 -0.301
C26 2.185 -1.165 2.817
H27 3.613 -2.795 2.340
H28 -0.260 1.701 -2.958
C29 1.390 -1.369 1.563
C30 -2.785 2.001 -1.853
O31 0.534 0.842 1.833
C32 -1.051 0.908 -0.460
H33 -3.329 -0.485 -2.650

SMILES: CC(C)(C)[C@H](O)CC(=O)CC1CC1


atom x y z
O1 0.332 3.387 -0.695
O2 -1.280 -1.772 -0.070
H3 0.833 -2.047 2.006
C4 -1.034 1.317 0.258
H5 -0.087 -3.466 1.467
H6 0.894 4.014 -1.156
C7 -0.461 0.923 1.546
O8 0.800 -1.043 -0.518
H9 1.509 -3.087 0.752
N10 0.647 2.184 -1.325
H11 -0.650 -0.551 -1.904
N12 -0.003 0.577 2.549
H13 -1.871 0.653 0.051
C14 -0.016 1.201 -0.852
C15 -0.094 -1.818 0.138
H16 -1.385 2.344 0.329
H17 1.020 -0.008 -2.247
C18 0.586 -2.678 1.152
C19 0.261 -0.130 -1.481

SMILES: CC(=O)OC/C(CC#N)=N/O


atom x y z
C1 0.058 1.196 -1.132
H2 -0.974 -1.289 -0.729
H3 0.069 -2.848 0.971
F4 1.206 2.383 -2.800
F5 2.229 2.090 -0.926
H6 -0.373 2.144 -0.811
N7 -2.482 -0.043 2.837
C8 0.219 0.262 0.026
F9 1.973 0.437 -2.284
C10 1.374 1.525 -1.789
C11 -0.223 -1.845 1.269
N12 -1.978 -0.960 2.400
N13 -1.524 -2.021 1.961
C14 -0.348 -0.941 0.085
H15 0.837 0.606 0.849
H16 0.524 -1.462 1.966
H17 -0.588 0.766 -1.895

SMILES: [N-]=[N+]=NC/C=C/CC(F)(F)F